Calculated geometry (gas phase, Å, at the energy minimum)

51
C16H29BF2O2S
C 0.6365 0.3260 1.8617
C 2.7163 1.5241 -2.0879
H 2.5730 0.6071 -2.6620
H 2.9216 0.0194 0.9799
H 4.0800 0.2965 -0.3056
H -1.1621 1.5772 -2.8526
H 2.2233 2.6070 1.1575
H -2.0906 -2.4966 2.9114
C -1.7980 -0.4723 -1.1406
C -0.0848 0.4221 0.5003
H 1.4241 1.0692 1.9041
H -0.4498 -2.1941 2.4462
C -1.9399 -1.1635 1.2369
S -0.3964 0.8198 3.2687
H -2.6434 -1.8902 0.8307
H 1.0988 -0.6346 2.0582
H 3.7820 1.7574 -2.0884
H -1.2222 -0.6357 -2.0520
H -2.6786 1.2959 -0.2188
H 0.4744 2.9265 -1.8049
H -1.9425 -4.9289 0.1774
F 0.8178 -2.3819 0.6671
C -1.4135 -1.7107 2.5719
H -0.8587 1.1578 0.7195
H -0.8861 -1.1348 4.5723
C -2.3604 0.9523 -1.2056
B -0.9918 -3.4261 -0.5688
H -2.5201 -0.2573 1.4301
H 2.2021 2.3331 -2.6045
H 2.1552 3.4943 -0.3568
C 3.0199 0.1465 -0.0937
H -0.6776 -3.3177 -2.4712
C -1.3291 -0.6821 3.6863
H -2.6280 -1.1833 -1.1740
H 2.7104 -0.7817 -0.5733
C 2.5750 2.6126 0.1273
H -1.9625 2.8941 -2.0240
H 0.6177 0.3371 -1.5402
F 0.5997 -1.8559 -1.4316
C -0.1426 -2.0838 -0.2715
H -2.3274 -0.3331 3.9529
C -1.4145 1.9637 -1.8595
C 2.2243 1.3363 -0.6440
C -0.1079 2.2929 -1.1357
C 0.6933 1.0467 -0.7181
H -3.2656 0.9193 -1.8149
O -1.5105 -4.1218 0.4679
H 3.6590 2.7360 0.1520
O -1.1514 -3.8640 -1.8402
C -0.9354 -0.8169 0.1069
H -0.3131 2.8960 -0.2466
SMILES: CC(C)(C)[C@@H]1CCCC[C@]2(C(F)(F)B(O)O)CCCSC[C@@H]12

46
C16H30
H 3.7358 -0.0604 -0.5061
H 0.7194 1.8982 -2.4299
H -2.5507 -3.2568 0.6356
H 3.9152 0.6025 1.1105
C -0.7648 -0.1969 2.2732
H 4.5978 2.2528 -0.6202
H 3.1463 1.4540 -2.4549
C 1.3149 1.2379 1.6234
H 0.8442 2.6499 -0.8540
H -0.2726 -1.8447 -0.7613
H -3.2214 0.4187 0.0440
C 2.7452 2.1725 -1.7332
C 0.5550 0.4525 2.6908
H -4.3856 -0.8888 -0.1597
C -2.5799 -1.1989 -2.1159
H 0.6739 2.0359 1.2398
H 1.2146 -0.3287 3.0829
C -0.6431 -1.3837 1.2998
C -0.8903 -1.1252 -0.2086
H -1.2402 -0.5630 3.1860
H -1.3391 -2.1532 1.6270
H -0.8706 1.0384 -0.0183
H 0.3495 1.1259 3.5268
H 1.4335 -0.2594 -1.5168
C 1.2730 1.8673 -1.4886
C -2.3557 -1.4641 -0.6227
H -1.9193 -3.5611 -0.9836
H 1.8352 -0.6638 0.7880
H -0.8819 0.4628 -1.6553
H 2.8561 3.1633 -2.1767
H -1.7811 -1.6389 -2.7166
C 1.0504 0.5038 -0.8262
H 3.1984 2.8422 0.2589
H -1.4405 0.5643 1.8794
H -3.5219 -1.6494 -2.4310
H -3.6311 -3.2050 -0.7459
H -3.3194 -0.8762 1.2430
C 3.3424 0.6927 0.1846
H -2.6371 -0.1373 -2.3483
C -3.3747 -0.6530 0.1773
H 2.1480 1.7433 2.1187
C -0.4534 0.2695 -0.6729
H 0.3427 -1.8307 1.4318
C -2.6239 -2.9577 -0.4080
C 1.8688 0.3796 0.4703
C 3.5380 2.0693 -0.4370
SMILES: CC(C)(C)[C@@H]1CCCC[C@@H]2CCCC[C@@H]2C1

46
C16H30
H -2.6768 -0.3878 -1.5246
H 0.6426 -1.5034 -0.5605
C -1.7862 -0.8630 2.5002
H -0.0286 1.4840 -3.4126
H -0.8614 -3.1464 1.2478
C -1.8937 -2.8732 1.0300
C -2.1104 -1.3609 1.0894
H -2.5280 -3.3650 1.7693
C -0.7677 -0.2735 -2.4730
C 0.0746 1.9137 -1.3233
C 0.2728 -0.8698 0.2509
H 4.5160 0.5211 1.4890
H -3.9381 -1.5135 -0.0997
H 2.5176 2.9807 -1.4055
H -4.1978 -1.4789 1.6409
H -1.9754 0.2092 2.5808
C 3.7390 1.8303 -0.0486
H -0.6178 2.0193 -0.4885
H -1.4075 0.4622 0.3063
C 1.3745 1.2542 -0.8295
H 4.4135 2.6595 0.1710
H -2.1531 -3.2800 0.0525
C 2.5661 -0.1695 0.8765
H -1.1737 -0.5925 -3.4361
H 2.4246 -0.7924 1.7627
H 0.4154 -1.4624 1.1550
C -0.6090 1.2418 -2.5182
C 3.5605 0.9429 1.1730
C -1.2307 -0.5886 0.0663
H -3.7734 0.0065 0.7868
C 1.2013 0.3436 0.4030
C -3.5907 -1.0693 0.8320
H 4.1992 1.2489 -0.8533
H 0.2171 -0.7385 -2.4042
H 3.1877 1.5472 2.0056
H -1.7898 -1.8962 -1.5475
H 0.3086 2.9360 -1.6308
C 2.3921 2.3583 -0.5166
H -0.7471 -1.0428 2.7752
H -1.5922 1.6994 -2.6625
H 1.7937 0.6433 -1.6401
H -2.4143 -1.3712 3.2333
H 1.9679 3.0059 0.2596
C -1.6840 -0.8200 -1.3827
H 2.9782 -0.8232 0.0988
H 0.7847 0.9742 1.2020
SMILES: CC(C)(C)[C@@H]1CCCC[C@H]2CCCC[C@@H]2C1

43
C15H24N2OS
H 3.3323 -1.4776 -0.0091
S -3.7968 1.5839 4.4806
H 3.7940 -0.3729 1.2881
C 1.3510 -1.2873 1.8356
H -2.3742 -1.4347 -1.3636
C -2.8054 2.3550 2.3026
H 2.2655 1.2891 2.1420
H 0.4512 -1.4460 -4.4928
N -3.0623 0.4180 3.5857
H -1.4681 -2.2245 -3.3245
H 3.5326 0.2448 -0.3373
C -3.4878 2.8412 3.3830
C 1.3843 -0.2346 -2.9945
H 0.3635 -1.1175 2.2621
H 1.8132 0.4656 -3.7148
H 2.0343 1.0656 -1.4314
H -0.5003 -0.0611 -4.0027
H 2.1397 -1.0101 -2.8318
C -2.5916 0.9599 2.4791
C 1.1446 0.4834 -1.6667
C 3.1748 -0.4762 0.3962
C 1.5436 1.1476 1.3358
C 0.8545 -0.5078 -0.5245
C -1.3436 0.4363 0.4071
H -3.8069 3.8544 3.5622
H 1.3894 -2.3040 1.4386
H 1.7252 1.9152 0.5843
H -0.7716 -1.6192 0.3080
C -0.7110 -1.7382 -2.7070
O -1.4019 1.5581 -0.0609
C -1.4336 -0.9415 -1.6183
H -2.4760 2.9147 1.4465
H 0.5524 1.3182 1.7521
H 0.3311 1.2041 -1.7566
H 2.0681 -1.2223 2.6550
H 1.2004 -1.4887 -0.8704
H -1.7006 0.0351 -2.0257
C -0.6601 -0.7202 -0.3027
H -1.8607 -0.8466 1.9237
H -0.1134 -2.5446 -2.2727
N -1.9228 0.1059 1.6071
C 1.7003 -0.2596 0.7563
C 0.1428 -0.8608 -3.6237
SMILES: CC(C)(C)[C@@H]1CCCCC[C@@H]1C(=O)Nc1ccsn1

31
C10H20O
H -3.3344 -0.8317 -0.9391
C -2.3569 0.8284 1.0351
H 0.2525 0.1845 1.1399
H -3.3847 0.5319 1.2483
H 2.6002 0.1649 1.2298
C -2.3003 -0.5117 -1.0754
H -2.8011 -1.8343 1.2639
C 1.5957 1.7623 -0.6034
C -1.6416 -0.2939 0.2846
H -0.5086 2.1040 -0.4333
H 2.1079 -2.2297 -0.5568
H 1.5148 -1.9338 1.0814
H -2.3936 1.7509 0.4577
C 1.7129 -1.4641 0.1105
H -0.0704 1.0265 -1.7526
H 3.7246 -0.8007 0.3060
H 3.6355 1.2077 -0.9092
C 0.1511 1.2817 -0.7146
C 2.7353 -0.3404 0.2707
C -1.7528 -1.5760 1.1091
O 0.4999 -1.0611 -0.4919
H 1.7398 2.5842 -1.3078
H 2.5042 0.2099 -1.8058
C 2.6707 0.7022 -0.8448
H -2.3115 0.4042 -1.6665
H -1.7736 -1.2809 -1.6387
H -1.2904 -1.4486 2.0905
H 1.7543 2.1830 0.3948
H -1.2633 -2.4059 0.6035
C -0.1496 0.0471 0.1266
H -1.8664 1.0394 1.9875
SMILES: CC(C)(C)[C@@H]1CCCCCO1

53
C19H32N2
C -0.9866 0.4498 1.3838
C 0.7341 -1.3309 -0.2801
C 3.1383 -0.9693 -1.0174
H 1.3825 1.5008 1.9115
C -0.7471 0.8431 -0.0895
H 2.6582 -3.1131 0.5649
H -0.8266 1.1420 3.3775
C 0.4728 3.2151 -0.1569
H 1.6625 3.9710 1.4714
H -2.8666 0.9073 -0.7195
C -1.3665 2.0846 -1.7578
H 2.9708 -0.0404 -1.5599
H 1.3460 2.7287 -0.5980
H 0.7723 -2.8609 -2.6794
H 0.3611 4.1714 -0.6743
C 0.6994 3.4758 1.3323
H 3.2431 -3.6297 -1.0171
H 4.0113 -1.4542 -1.4558
N -2.2971 -0.1634 1.6405
C -1.8828 0.7581 -1.1628
H -1.5780 2.7973 0.2253
H -3.0589 -1.2424 -0.0214
H 3.3787 -0.7223 0.0190
H 1.0603 -1.4042 0.7645
H -0.0628 4.1784 1.6814
H -0.1863 -3.2184 -0.6706
C -0.7650 2.3786 -0.3761
C 0.6462 2.2414 2.2389
C -3.3369 0.6627 1.7854
H -2.1041 2.7858 -2.1410
H 2.4436 -2.5078 -3.1036
H -0.6007 1.9221 -2.5152
C 0.5313 0.1648 -0.6052
C 1.5738 -2.1318 -2.5630
C -0.7351 1.5791 2.3817
C -1.4408 -2.3840 0.8075
C -2.6218 -1.4307 0.9628
H -1.9051 -0.1122 -1.8140
H 0.5834 0.3031 -1.6879
H -3.3879 -1.9092 1.5720
H -0.8547 -2.4122 1.7295
H 1.6004 -4.0089 -0.5277
H -1.5166 2.3383 2.3102
C 1.9330 -1.9117 -1.0927
H -1.8968 -3.3720 0.7193
C 2.3748 -3.2446 -0.4810
H -1.1208 -1.8928 -1.2728
H -0.2788 -0.3308 1.6504
C -0.5223 -2.2140 -0.4197
H 0.9661 2.5567 3.2330
H 1.2624 -1.2053 -3.0460
N -4.2510 1.3669 1.9399
H 1.3914 0.6945 -0.1963
SMILES: CC(C)(C)[C@@H]1CCCN(C#N)[C@@H]2CCCC[C@H]3CC[C@@]32C1